Calculated tautomers (isolated molecules, 298.15 K, machine-learned potential, ±2 kJ/mol)

| tautomer A | tautomer B | ΔH (A to B) (kJ/mol) | ΔG (A to B) (kJ/mol) | B at equilibrium (%) |
| --- | --- | --- | --- | --- |
| COC(=O)CNC(=O)NCC(F)(F)F | COC(O)=CNC(O)=NCC(F)(F)F | 174 | 175 | <1 |
| COC(=O)CNC(=O)NCC(F)(F)F | COC(=O)CN=C(O)NCC(F)(F)F | 59 | 64 | <1 |
| COC(=O)CNC(=O)NCC(F)(F)F | COC(O)=CNC(=O)NCC(F)(F)F | 106 | 105 | <1 |
| COC(=O)CNC(=O)NCC(F)(F)F | COC(O)=CN=C(O)NCC(F)(F)F | 160 | 161 | <1 |
| O=CCOC(=O)c1cccc(S)c1 | O=C(OC=CO)C1=CC=CC(=S)C1 | 131 | 130 | <1 |
| O=CCOC(=O)c1cccc(S)c1 | O=CCOC(=O)C1=CC=CC(=S)C1 | 103 | 102 | <1 |
| O=CCOC(=O)c1cccc(S)c1 | O=C(OC=CO)c1cccc(S)c1 | 28 | 27 | <1 |
| NCCC=NC[N+](=O)[O-] | NCCC=NC=[N+]([O-])O | 35 | 36 | <1 |
| Oc1ccc(-c2ccccc2)cc1 | O=C1C=CC(c2ccccc2)=CC1 | 77 | 74 | <1 |
| CC(=O)NCC(=S)OCC(F)F | C=C(O)NCC(=S)OCC(F)F | 104 | 109 | <1 |
| CC(=O)NCC(=S)OCC(F)F | CC(=O)NC=C(S)OCC(F)F | 49 | 50 | <1 |
| CC(=O)NCC(=S)OCC(F)F | C=C(O)NC=C(S)OCC(F)F | 151 | 153 | <1 |
| CC(=O)NCC(=S)OCC(F)F | CC(O)=NC=C(S)OCC(F)F | 99 | 100 | <1 |
| CC(=O)OC(C[SiH3])B(O)O | C=C(O)OC(C[SiH3])B(O)O | 112 | 114 | <1 |